Conformers (calculated, isolated molecules, atoms numbered as in the SMILES, hydrogens last, machine-learned potential, ±0.4 kJ/mol)

**CO[C@](O)(C#N)CC(C)=O**

conformer,shape,energy above the lowest (kJ/mol)
1,C1-O2-C3-O4 56°; O2-C3-O4-H14 76°; O2-C3-C7-C8 -64°; C3-C7-C8-C9 140°; hydrogen bond O4-H···O10 1.87 Å,0.00
2,C1-O2-C3-O4 58°; O2-C3-O4-H14 169°; O2-C3-C7-C8 -176°; C3-C7-C8-C9 -159°; hydrogen bond O4-H···O10 1.90 Å,3.95
3,C1-O2-C3-O4 -56°; O2-C3-O4-H14 164°; O2-C3-C7-C8 177°; C3-C7-C8-C9 -136°; hydrogen bond O4-H···O10 1.87 Å,18.05
4,C1-O2-C3-O4 178°; O2-C3-O4-H14 -49°; O2-C3-C7-C8 -43°; C3-C7-C8-C9 -69°,21.65

**CO[C@](O)(C#N)CC1CCC1**

conformer,shape,energy above the lowest (kJ/mol)
1,C1-O2-C3-O4 59°; O2-C3-O4-H15 73°; O2-C3-C7-C8 -61°; C3-C7-C8-C9 -74°,0.00
2,C1-O2-C3-O4 61°; O2-C3-O4-H15 69°; O2-C3-C7-C8 62°; C3-C7-C8-C9 -177°,0.08
3,C1-O2-C3-O4 61°; O2-C3-O4-H15 70°; O2-C3-C7-C8 59°; C3-C7-C8-C9 -178°,0.14
4,C1-O2-C3-O4 59°; O2-C3-O4-H15 72°; O2-C3-C7-C8 179°; C3-C7-C8-C9 179°,0.56
5,C1-O2-C3-O4 60°; O2-C3-O4-H15 68°; O2-C3-C7-C8 -62°; C3-C7-C8-C9 74°,2.77

**CO[C@](O)(C#N)CCCl**

conformer,shape,energy above the lowest (kJ/mol)
1,C1-O2-C3-O4 60°; O2-C3-O4-H13 69°; O2-C3-C7-C8 58°; C3-C7-C8-Cl9 -179°,0.00
2,C1-O2-C3-O4 62°; O2-C3-O4-H13 62°; O2-C3-C7-C8 179°; C3-C7-C8-Cl9 177°,2.04
3,C1-O2-C3-O4 60°; O2-C3-O4-H13 -84°; O2-C3-C7-C8 56°; C3-C7-C8-Cl9 179°,2.56
4,C1-O2-C3-O4 178°; O2-C3-O4-H13 -48°; O2-C3-C7-C8 -55°; C3-C7-C8-Cl9 178°,5.38
5,C1-O2-C3-O4 -66°; O2-C3-O4-H13 -58°; O2-C3-C7-C8 173°; C3-C7-C8-Cl9 -179°,6.13